## Calculated geometry (isolated molecules, Å, at the energy minimum)

### O=C(/C=C(/O)[SiH3])Cc1ccco1, C8H10O3Si

Rotational constants (GHz): 1.748, 0.424, 0.381

22
C8H10O3Si
O 2.0689 0.8309 -0.3519
C 0.8502 0.6491 -0.3211
C 0.1551 0.5076 0.9427
C 0.9402 0.6099 2.0351
O 0.4019 0.5019 3.2646
Si 2.8102 0.9057 1.8902
C 0.0682 0.6200 -1.6190
C -1.0650 -0.3356 -1.6208
C -2.4141 -0.1918 -1.6337
C -2.9624 -1.5148 -1.5819
C -1.9022 -2.3555 -1.5395
O -0.7351 -1.6566 -1.5614
H -0.9098 0.3297 0.9847
H 1.1121 0.6008 3.9096
H 3.2031 2.2384 1.4134
H 3.0934 0.9285 3.3688
H 3.5966 -0.2217 1.3739
H -0.3270 1.6253 -1.7781
H 0.7735 0.4091 -2.4215
H -2.9505 0.7398 -1.6752
H -3.9998 -1.7963 -1.5796
H -1.8075 -3.4244 -1.4993

### O=C(/C=C(\O)[SiH3])Cc1ccco1, C8H10O3Si

Rotational constants (GHz): 1.286, 0.458, 0.375

22
C8H10O3Si
O -0.7812 -0.1263 2.6619
C -0.6246 0.2142 1.4860
C 0.6873 0.2763 0.8733
C 1.8063 -0.0623 1.5719
O 1.7642 -0.4589 2.8471
Si 3.5303 -0.0316 0.8175
C -1.8394 0.6077 0.6616
C -1.7748 0.1619 -0.7507
C -1.6922 0.8120 -1.9389
C -1.6205 -0.2010 -2.9503
C -1.6620 -1.3847 -2.2949
O -1.7559 -1.1858 -0.9524
H 0.7756 0.5780 -0.1593
H 0.8130 -0.4378 3.1146
H 4.0830 -1.3966 0.8262
H 3.4022 0.4641 -0.5637
H 4.3933 0.8602 1.6104
H -2.7159 0.2078 1.1697
H -1.9103 1.6969 0.6771
H -1.6872 1.8789 -2.0765
H -1.5506 -0.0639 -4.0142
H -1.6405 -2.4090 -2.6162

### CC[C@@H]1N[C@H]1S, C4H9NS

Rotational constants (GHz): 9.120, 1.303, 1.246

15
C4H9NS
C -0.5197 1.5720 1.4819
C 0.0302 1.2038 0.1108
C -0.2877 -0.2216 -0.2367
N 0.5915 -1.2406 0.3601
C 0.5989 -1.0357 -1.0930
S -0.1888 -2.2076 -2.1743
H -1.6052 1.4724 1.5053
H -0.2719 2.5985 1.7462
H -0.1031 0.9131 2.2426
H -0.3832 1.8623 -0.6558
H 1.1139 1.3265 0.0978
H -1.3428 -0.4711 -0.2874
H 0.0557 -2.0767 0.5657
H 1.5063 -0.5915 -1.4766
H 0.8058 -3.1039 -2.1867

### S[C@@H]1CCC[C@@H](S)C1, C6H12S2

Rotational constants (GHz): 2.260, 0.926, 0.771

20
C6H12S2
S -2.4270 0.3147 1.8332
C -0.9937 0.4579 0.7291
C -1.3465 0.1547 -0.7222
C -0.1299 0.3311 -1.6274
C 1.0298 -0.5416 -1.1591
C 1.3969 -0.2790 0.3006
S 2.1727 1.3745 0.4024
C 0.1693 -0.4061 1.2027
H -2.6356 -0.9927 1.6318
H -0.7094 1.5091 0.8152
H -1.7014 -0.8796 -0.7858
H -2.1680 0.7944 -1.0429
H -0.3892 0.0768 -2.6555
H 0.1739 1.3804 -1.6275
H 0.7400 -1.5932 -1.2407
H 1.9046 -0.3991 -1.7944
H 2.1517 -0.9982 0.6147
H 2.4894 1.3092 1.7002
H 0.4216 -0.1589 2.2338
H -0.1492 -1.4545 1.1917